**Reaction energies (computed, isolated molecules, 298.15 K, machine-learned potential, ±0.6 kcal/mol)**

reaction	ΔH (kcal/mol)
C#CCC=CC=CN(C)C + water, O ⇌ C#CCC=CC(O)CN(C)C	-3.0
C#CCC=CC=Cc1ccncc1 + hydrogen, [H][H] ⇌ C#CCCCC=Cc1ccncc1	-24.8
C(C=CC1CC1)=Cc1ccco1 + hydrogen, [H][H] ⇌ C(=CC1CC1)CCc1ccco1	-20.1
C(C=CC1CO1)=CC1CC1 + methane, C ⇌ vinyloxirane, C=CC1CO1 + CC=CC1CC1	10.0
C=C(C)C=CC=CC=O + hydrogen, [H][H] ⇌ C=C(C)C=CCCC=O	-20.5
C=C(C)C=CC=CCC#N + methane, C ⇌ isobutene, C=C(C)C + C=CC=CCC#N	8.9